Geometry and vibrations (calculated, gas phase, Å, at the energy minimum)

**O=CCC(=O)[C@@H](O)C(=O)O, C5H6O5**

16
O=CCC(=O)[C@@H](O)C(=O)O
H 1.27 -2.06 0.84
C -0.38 0.94 0.05
O -1.82 -1.73 0.71
H 0.25 2.01 1.49
H -0.76 -3.28 0.00
H -1.40 0.55 0.01
O -0.33 2.16 0.72
O 0.48 2.33 -1.71
H 0.84 -1.50 -0.78
C 0.54 -1.51 0.26
H 0.36 2.86 -0.90
C 0.09 1.10 -1.40
C -0.79 -2.23 0.33
O 1.06 0.26 1.78
O 0.11 0.19 -2.19
C 0.47 -0.10 0.78

Vibrational wavenumbers, cm⁻¹: 25, 66, 100, 116, 160, 220, 303, 329, 388, 465, 520, 555, 597, 602, 708, 743, 769, 789, 896, 928, 938, 1036, 1132, 1190, 1207, 1240, 1283, 1334, 1347, 1406, 1416, 1421, 1441, 1766, 1782, 1837, 2968, 3055, 3070, 3114, 3632, 3661
Zero-point energy: 72.3 kcal/mol
Entropy at 298.15 K (vibrations below 60 cm^-1 counted as 60): 412.7 J/(mol K)
Rotational constants (GHz): 1.928, 1.041, 0.851

**O=CCC(=O)[C@@H](O)c1ccco1, C8H8O4**

20
O=CCC(=O)[C@@H](O)c1ccco1
H 0.75 -2.62 -1.44
C 0.28 -1.72 -1.05
C -0.46 2.57 -0.06
H -1.30 -1.39 1.32
C 0.63 -1.63 0.41
O 0.20 -0.79 2.61
H -2.21 2.16 -1.38
O 0.29 0.09 -2.63
C -0.53 0.50 0.73
C 0.17 1.65 0.84
O 1.67 -2.06 0.86
H -0.79 -1.72 -1.23
H -0.19 3.60 -0.25
O -1.54 0.63 -0.16
H 1.02 -1.29 2.59
C -0.33 -0.86 1.32
H 1.01 1.83 1.49
C 0.89 -0.54 -1.79
H 1.93 -0.30 -1.53
C -1.48 1.90 -0.64

Vibrational wavenumbers, cm⁻¹: 47, 60, 80, 97, 121, 189, 222, 269, 334, 367, 445, 465, 489, 590, 606, 659, 676, 753, 797, 814, 834, 884, 892, 901, 964, 996, 1025, 1048, 1099, 1122, 1145, 1183, 1211, 1238, 1253, 1279, 1299, 1362, 1412, 1426, 1436, 1459, 1542, 1635, 1756, 1789, 2953, 3011, 3066, 3147, 3265, 3276, 3300, 3703
Zero-point energy: 94.3 kcal/mol
Entropy at 298.15 K (vibrations below 60 cm^-1 counted as 60): 440.0 J/(mol K)
Rotational constants (GHz): 1.276, 0.962, 0.651